Conformers (computed, isolated molecules, atoms numbered as in the SMILES, hydrogens last, from a machine-learned potential, ±0.1 kcal/mol):

C=C[C@@H]1CC[C@@H]2C[C@@H](F)C[C@@H]2C1:

conformer	shape	relative energy (kcal/mol)
1	C1-C2-C3-C4 -120°; C2 on C3 equatorial; C7 on C6 axial; C10 on C11 equatorial	0.00
2	C1-C2-C3-C4 4°; C2 on C3 equatorial; C7 on C6 axial; C10 on C11 equatorial	0.25
3	C1-C2-C3-C4 -117°	2.52
4	C1-C2-C3-C4 122°	3.11
5	C1-C2-C3-C4 -6°	3.33

C=C[C@@H]1CC[C@@H]2C[C@@H](F)C[C@H]2C1:

conformer	shape	relative energy (kcal/mol)
1	C1-C2-C3-C4 -8°; C2 on C3 axial; C7 on C6 equatorial; C10 on C11 equatorial	0.00
2	C1-C2-C3-C4 -120°; C2 on C3 axial; C7 on C6 equatorial; C10 on C11 equatorial	0.17
3	C1-C2-C3-C4 -121°	4.18
4	C1-C2-C3-C4 128°	4.90

C=C[C@@H]1CC[C@@H]2C[C@H](F)C[C@H]2C1:

conformer	shape	relative energy (kcal/mol)
1	C1-C2-C3-C4 -9°; C2 on C3 axial; C7 on C6 equatorial; C10 on C11 equatorial	0.00
2	C1-C2-C3-C4 -119°; C2 on C3 axial; C7 on C6 equatorial; C10 on C11 equatorial	0.05
3	C1-C2-C3-C4 -121°	4.07
4	C1-C2-C3-C4 4°	4.74